**Bonds broken and formed, computed (isolated molecules, 298.15 K, bond dissociation enthalpies in kcal/mol, ±0.6 kcal/mol)**

CCc1cc2ccc(O)cc2o1 + ClCl → CC(Cl)c1cc2ccc(O)cc2o1 + Cl; broken C-H in CCc1cc2ccc(O)cc2o1 83.6, Cl-Cl in ClCl 57.8; formed C-Cl in CC(Cl)c1cc2ccc(O)cc2o1 67.0, H-Cl in Cl 103.0; ΔH 141.4 - 170.0 = -28.6 kcal/mol

CCc1ccc2cc(-c3ccccc3)oc2c1 + C → CCc1ccc2cc(C)oc2c1 + c1ccccc1; broken C-C in CCc1ccc2cc(-c3ccccc3)oc2c1 127.8, C-H in C 104.7; formed C-C in CCc1ccc2cc(C)oc2c1 113.3, C-H in c1ccccc1 112.6; ΔH 232.5 - 225.9 = 6.6 kcal/mol

CCc1ccc2cc(Br)oc2c1 + N → CN + Cc1ccc2cc(Br)oc2c1; broken C-C in CCc1ccc2cc(Br)oc2c1 76.8, N-H in N 107.2; formed C-N in CN 84.2, C-H in Cc1ccc2cc(Br)oc2c1 88.8; ΔH 184.0 - 173.0 = 11.0 kcal/mol